Isomers (computed, gas phase, 298.15 K):

C11H17F (±0.01 eV)

| isomer | ΔH relative to the lowest isomer listed (eV) |
| --- | --- |
| C=CC[C@H](C=C)C[C@@H](C=C)CF | 0.001 |
| C=CC[C@H](C=C)C[C@H](C=C)CF | 0.000 |

C7H8N2O3 (±0.02 eV)

| isomer | ΔH relative to the lowest isomer listed (eV) |
| --- | --- |
| O=[N+]([O-])Nc1ccc(CO)cc1 | 4.288 |
| NC(=O)[C@@H]1C=C[C@H]([N+](=O)[O-])C=C1 | 3.678 |
| NCC(=O)O/N=C\c1ccco1 | 3.046 |
| COc1cnc(OC(C)=O)nc1 | 1.273 |
| CC(=O)NC(=O)/C=C\[C@H](O)C#N | 1.242 |
| CC(=O)N[C@H]1C[C@H](C#N)OC1=O | 0.601 |
| COC(=O)c1nc(C(C)=O)c[nH]1 | 0.522 |
| COC(=O)c1[nH]ccc1C(N)=O | 0.000 |

C16H18F3N3 (±0.014 eV)

| isomer | ΔH relative to the lowest isomer listed (eV) |
| --- | --- |
| FC(F)(F)c1cc(C#C[C@]23CCC[C@@H]2[C@H]2CCC[C@@H]2N3)n[nH]1 | 0.903 |
| FC(F)(F)c1cc(C#C[C@]23CCC[C@H]2[C@H]2CCC[C@@H]2N3)n[nH]1 | 0.372 |
| FC(F)(F)c1cc(C#C[C@]23CCC[C@H]2[C@@H]2CCC[C@H]2N3)n[nH]1 | 0.351 |
| FC(F)(F)c1cc(C#C[C@]23CCC[C@H]2[C@@H]2CCC[C@@H]2N3)n[nH]1 | 0.000 |